# Computed effects of one substituent (gas phase, 298.15 K, ±0.5 kcal/mol)

## Bond dissociation enthalpy

| substituent | molecule | product | bond dissociation enthalpy (kcal/mol) |
| --- | --- | --- | --- |
| tert-butyl | CC(CCCN)C(C)(C)C | [CH2]C(C)C(C)(C)C + [CH2]CN | 87.6 |
| isopropyl | CC(C)C(C)CCCN | [CH2]C(C)C(C)C + [CH2]CN | 88.0 |
| methylthio | CSC(C)CCCN | [CH2]C(C)SC + [CH2]CN | 88.1 |
| bromo | CC(Br)CCCN | [CH2]C(C)Br + [CH2]CN | 88.2 |
| mercapto | CC(S)CCCN | [CH2]C(C)S + [CH2]CN | 88.4 |
| dimethoxyphosphoryl | COP(=O)(OC)C(C)CCCN | [CH2]C(C)P(=O)(OC)OC + [CH2]CN | 88.4 |
| aminomethyl | CC(CN)CCCN | [CH2]C(C)CN + [CH2]CN | 88.5 |
| ethyl | CCC(C)CCCN | [CH2]C(C)CC + [CH2]CN | 88.5 |
| hydroxymethyl | CC(CO)CCCN | [CH2]C(C)CO + [CH2]CN | 88.8 |
| methyl | CC(C)CCCN | [CH2]C(C)C + [CH2]CN | 88.8 |
| cyclopropyl | CC(CCCN)C1CC1 | [CH2]C(C)C1CC1 + [CH2]CN | 89.0 |
| benzyl | CC(CCCN)Cc1ccccc1 | [CH2]C(C)Cc1ccccc1 + [CH2]CN | 89.0 |
| dimethylamino | CC(CCCN)N(C)C | [CH2]C(C)N(C)C + [CH2]CN | 89.0 |
| methylsulfonyl | CC(CCCN)S(C)(=O)=O | [CH2]C(C)S(C)(=O)=O + [CH2]CN | 89.0 |
| dimethylphosphoryl | CC(CCCN)P(C)(C)=O | [CH2]C(C)P(C)(C)=O + [CH2]CN | 89.3 |
| formyl | CC(C=O)CCCN | [CH2]C(C)C=O + [CH2]CN | 89.4 |
| amino | CC(N)CCCN | [CH2]C(C)N + [CH2]CN | 89.5 |
| vinyl | C=CC(C)CCCN | [CH2]C(C)C=C + [CH2]CN | 89.6 |
| phenyl | CC(CCCN)c1ccccc1 | [CH2]C(C)c1ccccc1 + [CH2]CN | 89.7 |
| trifluoromethyl | CC(CCCN)C(F)(F)F | [CH2]C(C)C(F)(F)F + [CH2]CN | 89.7 |
| azidocarbonyl | CC(CCCN)C(=O)N=[N+]=[N-] | [CH2]C(C)C(=O)N=[N+]=[N-] + [CH2]CN | 89.8 |
| carboxy | CC(CCCN)C(=O)O | [CH2]C(C)C(=O)O + [CH2]CN | 89.8 |
| chloro | CC(Cl)CCCN | [CH2]C(C)Cl + [CH2]CN | 89.9 |
| methoxycarbonyl | COC(=O)C(C)CCCN | [CH2]C(C)C(=O)OC + [CH2]CN | 90.0 |
| acetoxy | CC(=O)OC(C)CCCN | [CH2]C(C)OC(C)=O + [CH2]CN | 90.4 |
| methoxy | COC(C)CCCN | [CH2]C(C)OC + [CH2]CN | 90.5 |
| fluoro | CC(F)CCCN | [CH2]C(C)F + [CH2]CN | 90.7 |
| carbamoyl | CC(CCCN)C(N)=O | [CH2]C(C)C(N)=O + [CH2]CN | 90.7 |
| ethynyl | C#CC(C)CCCN | C#CC([CH2])C + [CH2]CN | 90.7 |
| acetyl | CC(=O)C(C)CCCN | [CH2]C(C)C(C)=O + [CH2]CN | 90.8 |
| nitrooxy | CC(CCCN)O[N+](=O)[O-] | [CH2]C(C)O[N+](=O)[O-] + [CH2]CN | 91.0 |
| nitrosooxy | CC(CCCN)ON=O | [CH2]C(C)ON=O + [CH2]CN | 91.0 |
| acetamido | CC(=O)NC(C)CCCN | [CH2]C(C)NC(C)=O + [CH2]CN | 91.3 |
| nitro | CC(CCCN)[N+](=O)[O-] | [CH2]C(C)[N+](=O)[O-] + [CH2]CN | 91.9 |
| cyano | CC(C#N)CCCN | [CH2]C(C)C#N + [CH2]CN | 91.9 |
| hydroxy | CC(O)CCCN | [CH2]C(C)O + [CH2]CN | 92.9 |

| substituent | molecule | product | bond dissociation enthalpy (kcal/mol) |
| --- | --- | --- | --- |
| nitro | O=C(C[N+](=O)[O-])NC[N+](=O)[O-] | O=[C]C[N+](=O)[O-] + [NH]C[N+](=O)[O-] | 98.1 |
| fluoro | O=C(C[N+](=O)[O-])NCF | O=[C]C[N+](=O)[O-] + [NH]CF | 98.1 |
| chloro | O=C(C[N+](=O)[O-])NCCl | O=[C]C[N+](=O)[O-] + [NH]CCl | 98.6 |
| carbamoyl | NC(=O)CNC(=O)C[N+](=O)[O-] | [NH]CC(N)=O + O=[C]C[N+](=O)[O-] | 98.6 |
| formyl | O=CCNC(=O)C[N+](=O)[O-] | [NH]CC=O + O=[C]C[N+](=O)[O-] | 98.7 |
| cyano | N#CCNC(=O)C[N+](=O)[O-] | N#CC[NH] + O=[C]C[N+](=O)[O-] | 98.9 |
| bromo | O=C(C[N+](=O)[O-])NCBr | O=[C]C[N+](=O)[O-] + [NH]CBr | 98.9 |
| carboxy | O=C(O)CNC(=O)C[N+](=O)[O-] | [NH]CC(=O)O + O=[C]C[N+](=O)[O-] | 99.3 |
| methylsulfonyl | CS(=O)(=O)CNC(=O)C[N+](=O)[O-] | CS(=O)(=O)C[NH] + O=[C]C[N+](=O)[O-] | 99.4 |
| ethynyl | C#CCNC(=O)C[N+](=O)[O-] | C#CC[NH] + O=[C]C[N+](=O)[O-] | 99.4 |
| methoxycarbonyl | COC(=O)CNC(=O)C[N+](=O)[O-] | COC(=O)C[NH] + O=[C]C[N+](=O)[O-] | 99.5 |
| mercapto | O=C(C[N+](=O)[O-])NCS | O=[C]C[N+](=O)[O-] + [NH]CS | 99.6 |
| methylthio | CSCNC(=O)C[N+](=O)[O-] | CSC[NH] + O=[C]C[N+](=O)[O-] | 99.8 |
| hydroxymethyl | O=C(C[N+](=O)[O-])NCCO | O=[C]C[N+](=O)[O-] + [NH]CCO | 99.8 |
| trifluoromethyl | O=C(C[N+](=O)[O-])NCC(F)(F)F | O=[C]C[N+](=O)[O-] + [NH]CC(F)(F)F | 99.9 |
| methoxy | COCNC(=O)C[N+](=O)[O-] | COC[NH] + O=[C]C[N+](=O)[O-] | 100.2 |
| H | CNC(=O)C[N+](=O)[O-] | C[NH] + O=[C]C[N+](=O)[O-] | 100.2 |
| vinyl | C=CCNC(=O)C[N+](=O)[O-] | C=CC[NH] + O=[C]C[N+](=O)[O-] | 100.3 |
| acetyl | CC(=O)CNC(=O)C[N+](=O)[O-] | CC(=O)C[NH] + O=[C]C[N+](=O)[O-] | 100.4 |
| amino | NCNC(=O)C[N+](=O)[O-] | [NH]CN + O=[C]C[N+](=O)[O-] | 100.4 |
| methyl | CCNC(=O)C[N+](=O)[O-] | CC[NH] + O=[C]C[N+](=O)[O-] | 100.5 |
| ethyl | CCCNC(=O)C[N+](=O)[O-] | CCC[NH] + O=[C]C[N+](=O)[O-] | 100.6 |
| cyclopropyl | O=C(C[N+](=O)[O-])NCC1CC1 | O=[C]C[N+](=O)[O-] + [NH]CC1CC1 | 100.6 |
| hydroxy | O=C(C[N+](=O)[O-])NCO | O=[C]C[N+](=O)[O-] + [NH]CO | 100.6 |
| isopropyl | CC(C)CNC(=O)C[N+](=O)[O-] | CC(C)C[NH] + O=[C]C[N+](=O)[O-] | 100.7 |
| aminomethyl | NCCNC(=O)C[N+](=O)[O-] | [NH]CCN + O=[C]C[N+](=O)[O-] | 100.8 |
| tert-butyl | CC(C)(C)CNC(=O)C[N+](=O)[O-] | CC(C)(C)C[NH] + O=[C]C[N+](=O)[O-] | 100.8 |
| phenyl | O=C(C[N+](=O)[O-])NCc1ccccc1 | O=[C]C[N+](=O)[O-] + [NH]Cc1ccccc1 | 100.8 |
| acetoxy | CC(=O)OCNC(=O)C[N+](=O)[O-] | CC(=O)OC[NH] + O=[C]C[N+](=O)[O-] | 101.0 |
| dimethylamino | CN(C)CNC(=O)C[N+](=O)[O-] | CN(C)C[NH] + O=[C]C[N+](=O)[O-] | 101.0 |
| carboxymethyl | O=C(O)CCNC(=O)C[N+](=O)[O-] | [NH]CCC(=O)O + O=[C]C[N+](=O)[O-] | 101.7 |
| acetamido | CC(=O)NCNC(=O)C[N+](=O)[O-] | CC(=O)NC[NH] + O=[C]C[N+](=O)[O-] | 101.7 |
| benzyl | O=C(C[N+](=O)[O-])NCCc1ccccc1 | O=[C]C[N+](=O)[O-] + [NH]CCc1ccccc1 | 102.0 |

## Hydrolysis of the C(=O)-N bond with O

| substituent | molecule | product | reaction enthalpy (kcal/mol) |
| --- | --- | --- | --- |
| cyclopropyl | CN(CCC#N)C(=O)CC1CC1 | CNCCC#N + O=C(O)CC1CC1 | 5.5 |
| H | CC(=O)N(C)CCC#N | CC(=O)O + CNCCC#N | 5.8 |
| acetoxy | CC(=O)OCC(=O)N(C)CCC#N | CC(=O)OCC(=O)O + CNCCC#N | 6.4 |
| 2-oxopropyl | CC(=O)CCC(=O)N(C)CCC#N | CC(=O)CCC(=O)O + CNCCC#N | 6.9 |
| 4-nitrophenyl | CN(CCC#N)C(=O)Cc1ccc([N+](=O)[O-])cc1 | CNCCC#N + O=C(O)Cc1ccc([N+](=O)[O-])cc1 | 7.2 |
| 4-methylphenyl | Cc1ccc(CC(=O)N(C)CCC#N)cc1 | CNCCC#N + Cc1ccc(CC(=O)O)cc1 | 7.4 |